**Tautomeric equilibria, computed (isolated molecules, 298.15 K, ±0.5 kcal/mol)**

tautomer A                 tautomer B                 ΔH (A to B) (kcal/mol)  ΔG (A to B) (kcal/mol)
COCC(C)C(C)=O              C=C(O)C(C)COC              10.8                    11.7
COCC(C)C(C)=O              COCC(C)=C(C)O              9.3                     9.6
CC(C)(C)C(N)C(=O)NCC(=O)O  CC(C)(C)C(=N)C(O)NCC(=O)O  25.3                    24.2
CC(C)(C)C(N)C(=O)NCC(=O)O  CC(C)(C)C(N)=C(O)NC=C(O)O  50.9                    50.1
CC(C)(C)C(N)C(=O)NCC(=O)O  CC(C)(C)C(N)=C(O)NCC(=O)O  28.5                    27.6
CC(C)(C)C(N)C(=O)NCC(=O)O  CC(C)(C)C(N)C(=O)NC=C(O)O  18.6                    18.5
O=C(CC1CO1)OO              OOC(O)=CC1CO1              22.0                    22.1
CC(=O)NCC(=O)O             C=C(O)NCC(=O)O             26.3                    27.4
CC(=O)NCC(=O)O             C=C(O)NC=C(O)O             47.4                    49.0
CC(=O)NCC(=O)O             CC(=O)NC=C(O)O             19.5                    20.9
CC(=O)NCC(=O)O             CC(O)=NC=C(O)O             31.1                    31.6
C=CCOC(=O)NCCO             C=CCOC(O)=NCCO             18.2                    18.9
CCC(=N)CC1CO1              CC=C(N)CC1CO1              1.2                     0.9
CCC(=N)CC1CO1              CCC(N)=CC1CO1              1.2                     1.1
CC(C)(C)COC(=O)NCC1CC1     CC(C)(C)COC(O)=NCC1CC1     19.7                    19.5
N#CCC(O)C(O)CC=O           N#CCC(O)C(O)C=CO           9.5                     9.9
O=C1CCC(S)CC1Br            OC1=CCC(S)CC1Br            7.9                     7.9
O=C1CCC(S)CC1Br            OC1=C(Br)CC(S)CC1          5.8                     5.8
CCCNC(=O)NCCl              CCCN=C(O)NCCl              16.7                    16.4
CCCNC(=O)NCCl              CCCNC(O)=NCCl              13.6                    13.8
CC#CCC(=O)NCOC(C)=O        CC#CCC(O)=NCOC(C)=O        16.5                    17.2
CC#CCC(=O)NCOC(C)=O        CC#CC=C(O)NCOC(C)=O        17.1                    17.3
CC#CCC(=O)NCOC(C)=O        C=C(O)OCN=C(O)CC#CC        42.9                    43.8
CC#CCC(=O)NCOC(C)=O        C=C(O)OCNC(O)=CC#CC        44.4                    44.9
N#CCC(=O)Nc1cccc(O)c1      N#CCC(=O)N=C1C=CCC(=O)C1   26.7                    25.8
N#CCC(=O)Nc1cccc(O)c1      N#CC=C(O)N=C1C=CCC(=O)C1   33.5                    33.5
N#CCC(=O)Nc1cccc(O)c1      N#CCC(O)=NC1=CC=CC(=O)C1   29.9                    29.5
N#CCC(=O)Nc1cccc(O)c1      N#CCC(=O)N=C1C=CCC(O)=C1   26.8                    26.5